**Enthalpies of isomers of C7H9N2O2P, calculated (gas phase, 298.15 K, ±2 kJ/mol)**

isomer: enthalpy above the lowest of these (kJ/mol)
Nc1ccc(C[P@H][N+](=O)[O-])cc1: 0.0
Nc1ccc([P@H]C[N+](=O)[O-])cc1: 13.0